Computed positions (Å), a relaxed molecule. Atoms in the order of the SMILES, hydrogens last

atom  x (Å)   y (Å)   z (Å)
O1    1.810   1.183   -0.830
C2    1.284   -0.123  -0.636
C3    -0.221  -0.151  -0.684
C4    -1.001  -1.174  0.104
C5    -1.024  0.038   0.572
S6    -1.500  1.260   1.674
H7    1.476   1.741   -0.124
H8    1.701   -0.723  -1.444
H9    1.622   -0.548  0.315
H10   -0.639  0.226   -1.616
H11   -1.319  -2.196  0.165
H12   -2.188  0.467   2.505

SMILES: OC[C@H]1C=C1S